## Computed reaction enthalpies from bond strengths (gas phase, 298.15 K, bond dissociation enthalpies in kJ/mol, machine-learned potential, ±3 kJ/mol)

O=[N+]([O-])OCCCCl + OO -> O=[N+]([O-])OCCO + OCCl: ΔH -209.4 kJ/mol
  broken: C-C in O=[N+]([O-])OCCCCl 374.2, O-O in OO 209.5
  formed: C-O in O=[N+]([O-])OCCO 397.4, C-O in OCCl 395.7

NC1CSC(N)C1 + S -> NS + NC1CCSC1: ΔH 53.0 kJ/mol
  broken: N-C in NC1CSC(N)C1 331.8, S-H in S 380.5
  formed: N-S in NS 278.6, C-H in NC1CCSC1 380.7

O=C(NC(Br)c1ccccc1)c1ccccc1 + Br -> Brc1ccccc1 + O=CNC(Br)c1ccccc1: ΔH 53.7 kJ/mol
  broken: C-C in O=C(NC(Br)c1ccccc1)c1ccccc1 429.4, Br-H in Br 364.7
  formed: C-Br in Brc1ccccc1 343.3, C-H in O=CNC(Br)c1ccccc1 397.1

COC(=O)C(NC(=O)c1ccccc1)C(C)(C)C + F -> CF + CC(C)(C)C(NC(=O)c1ccccc1)C(=O)O: ΔH 19.6 kJ/mol
  broken: C-O in COC(=O)C(NC(=O)c1ccccc1)C(C)(C)C 369.5, F-H in F 570.3
  formed: C-F in CF 461.5, O-H in CC(C)(C)C(NC(=O)c1ccccc1)C(=O)O 458.7

OCOCc1cccc2c1CCSC2 + ClCl -> Cl + OCOCc1ccc(Cl)c2c1CCSC2: ΔH -120.8 kJ/mol
  broken: H-C in OCOCc1cccc2c1CCSC2 472.2, Cl-Cl in ClCl 242.0
  formed: H-Cl in Cl 431.1, C-Cl in OCOCc1ccc(Cl)c2c1CCSC2 403.9